Computed bond strengths of OCc1cccc(O)n1 (gas phase, 298.15 K, from a machine-learned potential, ±2 kJ/mol)

bond	radicals formed	bond dissociation enthalpy (kJ/mol)
C-H	O[CH]c1cccc(O)n1 + [H]	331
C-O	[OH] + [CH2]c1cccc(O)n1	348
O-H	[O]c1cccc(CO)n1 + [H]	396
C-C	[CH2]O + Oc1ccc[c]n1	410
O-H	[O]Cc1cccc(O)n1 + [H]	442
C-H	OCc1c[c]cc(O)n1 + [H]	472
C-H	OCc1[c]ccc(O)n1 + [H]	481
C-O	OCc1ccc[c]n1 + [OH]	482
C-H	OCc1cc[c]c(O)n1 + [H]	484